# Computed interaction energies of C=C=CB(O)O and C (methane), H···C (gas phase, molecules kept rigid in the shapes that they have in contact, zero with the same shapes far apart, ±0.4 kJ/mol)

distance (Å)	interaction energy (kJ/mol)
2.03	-1
2.23	-6
2.43	-7
2.63	-6
2.83	-5
3.13	-4
3.43	-3
3.93	-1
4.43	-1
5.43	0
6.43	0
8.43	0